# Computed enthalpies of homolysis (gas phase, 298.15 K, from a machine-learned potential, ±0.5 kcal/mol)

## COCNC(=O)OC

bond: radicals formed; enthalpy of homolysis (kcal/mol)
C-O: C[O] + [CH2]NC(=O)OC; 83.5
C-O: [CH3] + COC(=O)NC[O]; 84.7
C-O: COCNC([O])=O + [CH3]; 87.8
C-H: CO[CH]NC(=O)OC + [H]; 95.7
C-H: [CH2]OCNC(=O)OC + [H]; 96.7
C-N: [CH2]OC + COC([NH])=O; 96.9
C-H: [CH2]OC(=O)NCOC + [H]; 99.3
C-O: COCN[C]=O + C[O]; 99.8
C-N: COC[NH] + CO[C]=O; 102.7
N-H: COC[N]C(=O)OC + [H]; 109.4

## COCNC(=O)OCF

C-O: C[O] + [CH2]NC(=O)OCF; 83.7
C-O: [CH3] + [O]CNC(=O)OCF; 84.9
C-O: COCNC([O])=O + [CH2]F; 94.9
C-O: COCN[C]=O + [O]CF; 95.0
C-H: CO[CH]NC(=O)OCF + [H]; 95.7
C-H: [CH2]OCNC(=O)OCF + [H]; 97.1
C-N: [CH2]OC + [NH]C(=O)OCF; 98.2
C-H: COCNC(=O)O[CH]F + [H]; 101.9
C-N: COC[NH] + O=[C]OCF; 103.7
N-H: COC[N]C(=O)OCF + [H]; 110.4
C-F: [CH2]OC(=O)NCOC + [F]; 115.6

## COCNC(=O)OCN

C-O: C[O] + [CH2]NC(=O)OCN; 81.6
C-O: [CH3] + NCOC(=O)NC[O]; 84.2
C-O: COCNC([O])=O + [CH2]N; 87.5
C-N: [CH2]OC(=O)NCOC + [NH2]; 90.5
C-H: CO[CH]NC(=O)OCN + [H]; 94.8
C-N: [CH2]OC + [NH]C(=O)OCN; 95.5
C-H: [CH2]OCNC(=O)OCN + [H]; 96.7
C-H: COCNC(=O)O[CH]N + [H]; 97.2
C-O: COCN[C]=O + NC[O]; 99.0
C-N: COC[NH] + NCO[C]=O; 101.3
N-H: COCNC(=O)OC[NH] + [H]; 103.0
N-H: COC[N]C(=O)OCN + [H]; 107.5

## COCNC(=O)OCO

C-O: C[O] + [CH2]NC(=O)OCO; 83.7
C-O: [CH3] + [O]CNC(=O)OCO; 84.9
C-O: COCNC([O])=O + [CH2]O; 94.2
C-H: CO[CH]NC(=O)OCO + [H]; 95.7
C-H: [CH2]OCNC(=O)OCO + [H]; 97.2
C-N: [CH2]OC + [NH]C(=O)OCO; 98.2
C-H: COCNC(=O)O[CH]O + [H]; 98.2
C-O: COCN[C]=O + [O]CO; 99.6
C-O: [CH2]OC(=O)NCOC + [OH]; 101.4
C-N: COC[NH] + O=[C]OCO; 104.5
O-H: COCNC(=O)OC[O] + [H]; 107.5
N-H: COC[N]C(=O)OCO + [H]; 110.4

## COCNC(=O)OCS

C-S: [CH2]OC(=O)NCOC + [SH]; 74.8
C-O: C[O] + [CH2]NC(=O)OCS; 83.6
C-O: COCNC([O])=O + [CH2]S; 83.8
C-O: [CH3] + [O]CNC(=O)OCS; 84.8
S-H: COCNC(=O)OC[S] + [H]; 87.9
C-H: CO[CH]NC(=O)OCS + [H]; 95.7
C-H: [CH2]OCNC(=O)OCS + [H]; 97.0
C-H: COCNC(=O)O[CH]S + [H]; 97.1
C-N: [CH2]OC + [NH]C(=O)OCS; 97.7
C-O: COCN[C]=O + [O]CS; 99.4
C-N: COC[NH] + O=[C]OCS; 103.9
N-H: COC[N]C(=O)OCS + [H]; 110.2

## COCOC(=O)NCS

C-S: [CH2]NC(=O)OCOC + [SH]; 69.5
C-O: [CH3] + [O]COC(=O)NCS; 83.1
S-H: COCOC(=O)NC[S] + [H]; 88.3
C-O: C[O] + [CH2]OC(=O)NCS; 89.8
C-O: [CH2]OC + [O]C(=O)NCS; 91.7
C-N: COCOC([NH])=O + [CH2]S; 91.7
C-H: COCOC(=O)N[CH]S + [H]; 94.0
C-H: [CH2]OCOC(=O)NCS + [H]; 97.7
C-O: COC[O] + O=[C]NCS; 98.0
C-H: CO[CH]OC(=O)NCS + [H]; 99.3
C-N: COCO[C]=O + [NH]CS; 101.3
N-H: COCOC(=O)[N]CS + [H]; 108.9